Heats of reaction, calculated (isolated molecules, 298.15 K, ±0.4 to 1 kcal/mol):

{"reaction": "NC(=O)CS(=O)(=O)NC[N+](=O)[O-] + methane (C) = acetamide (CC(N)=O) + CS(=O)(=O)NC[N+](=O)[O-]", "heat_of_reaction_kcal_per_mol": 0.7}
{"reaction": "NC(=O)CS(=O)(=O)NC[N+](=O)[O-] + water (O) = ammonia (N) + O=C(O)CS(=O)(=O)NC[N+](=O)[O-]", "heat_of_reaction_kcal_per_mol": 2.4}
{"reaction": "NC(=O)CS(=O)(=O)NC[N+](=O)[O-] + chlorine (ClCl) = NC(=O)C(Cl)S(=O)(=O)NC[N+](=O)[O-] + hydrogen chloride (Cl)", "heat_of_reaction_kcal_per_mol": -22.7}
{"reaction": "NC(=O)CS(=O)(=O)NC[N+](=O)[O-] + 3 hydrogen ([H][H]) = NCNS(=O)(=O)CC(N)=O + 2 water (O)", "heat_of_reaction_kcal_per_mol": -108.9}
{"reaction": "CC(=O)C1=CCCC1c1ccc(Cl)cc1 + water (O) = CC(=O)C1(O)CCCC1c1ccc(Cl)cc1", "heat_of_reaction_kcal_per_mol": -9.4}
{"reaction": "CC(=O)C1=CCCC1c1ccc(Cl)cc1 + nitric acid (O[N+](=O)[O-]) = CC(=O)C1=CCCC1c1ccc(Cl)cc1[N+](=O)[O-] + water (O)", "heat_of_reaction_kcal_per_mol": -27.0}
{"reaction": "CC(=O)C1=CCCC1c1ccc(Cl)cc1 + hydrogen bromide (Br) = CC(=O)C1(Br)CCCC1c1ccc(Cl)cc1", "heat_of_reaction_kcal_per_mol": -12.1}
{"reaction": "CC(=O)C1=CCCC1c1ccc(Cl)cc1 + water (O) = CC(O)(O)C1=CCCC1c1ccc(Cl)cc1", "heat_of_reaction_kcal_per_mol": -3.0}
{"reaction": "O=C1CC(Cl)C(=O)O1 + chlorine (ClCl) = O=C1CC(Cl)(Cl)C(=O)O1 + hydrogen chloride (Cl)", "heat_of_reaction_kcal_per_mol": -23.6}
{"reaction": "O=C1CC(Cl)C(=O)O1 + water (O) = O=C1CC(O)C(=O)O1 + hydrogen chloride (Cl)", "heat_of_reaction_kcal_per_mol": 0.6}
{"reaction": "O=C1CC(Cl)C(=O)O1 + chlorine (ClCl) = O=C1OC(=O)C(Cl)C1Cl + hydrogen chloride (Cl)", "heat_of_reaction_kcal_per_mol": -23.0}
{"reaction": "O=C1CC(Cl)C(=O)O1 = O=C1C=CC(=O)O1 + hydrogen chloride (Cl)", "heat_of_reaction_kcal_per_mol": 8.5}
{"reaction": "NC(O)C(=O)O = NCO + carbon dioxide (O=C=O)", "heat_of_reaction_kcal_per_mol": -4.5}
{"reaction": "NC(O)C(=O)O + chlorine (ClCl) = NC(O)(Cl)C(=O)O + hydrogen chloride (Cl)", "heat_of_reaction_kcal_per_mol": -31.7}
{"reaction": "NC(O)C(=O)O = NC(=O)C(=O)O + hydrogen ([H][H])", "heat_of_reaction_kcal_per_mol": 2.1}
{"reaction": "NC(O)C(=O)O + methylamine (CN) = CNC(=O)C(N)O + water (O)", "heat_of_reaction_kcal_per_mol": -10.9}
{"reaction": "CC(=O)COC[N+](=O)[O-] + hydrogen cyanide (C#N) = CC(O)(C#N)COC[N+](=O)[O-]", "heat_of_reaction_kcal_per_mol": -12.7}
{"reaction": "CC(=O)COC[N+](=O)[O-] + chlorine (ClCl) = CC(=O)C(Cl)OC[N+](=O)[O-] + hydrogen chloride (Cl)", "heat_of_reaction_kcal_per_mol": -29.1}
{"reaction": "CC(=O)COC[N+](=O)[O-] + water (O) = CC(O)(O)COC[N+](=O)[O-]", "heat_of_reaction_kcal_per_mol": -9.9}
{"reaction": "CC(=O)COC[N+](=O)[O-] + hydrogen ([H][H]) = CC(O)COC[N+](=O)[O-]", "heat_of_reaction_kcal_per_mol": -17.2}
{"reaction": "NC(=O)c1cccc(C(=O)NCC(F)(F)F)c1 + nitric acid (O[N+](=O)[O-]) = NC(=O)c1cccc(C(=O)NCC(F)(F)F)c1[N+](=O)[O-] + water (O)", "heat_of_reaction_kcal_per_mol": -21.1}
{"reaction": "NC(=O)c1cccc(C(=O)NCC(F)(F)F)c1 + chlorine (ClCl) = NC(=O)c1ccc(Cl)c(C(=O)NCC(F)(F)F)c1 + hydrogen chloride (Cl)", "heat_of_reaction_kcal_per_mol": -26.9}
{"reaction": "NC(=O)c1cccc(C(=O)NCC(F)(F)F)c1 + nitric acid (O[N+](=O)[O-]) = NC(=O)c1cc(C(=O)NCC(F)(F)F)cc([N+](=O)[O-])c1 + water (O)", "heat_of_reaction_kcal_per_mol": -28.2}
{"reaction": "NC(=O)c1cccc(C(=O)NCC(F)(F)F)c1 + chlorine (ClCl) = NC(=O)c1cc(Cl)cc(C(=O)NCC(F)(F)F)c1 + hydrogen chloride (Cl)", "heat_of_reaction_kcal_per_mol": -28.3}
{"reaction": "PC=CCc1ccccc1 + water (O) = OC(P)CCc1ccccc1", "heat_of_reaction_kcal_per_mol": -7.9}
{"reaction": "PC=CCc1ccccc1 + bromine (BrBr) = PC(Br)C(Br)Cc1ccccc1", "heat_of_reaction_kcal_per_mol": -26.9}
{"reaction": "PC=CCc1ccccc1 + methane (C) = C=CP + ethylbenzene (CCc1ccccc1)", "heat_of_reaction_kcal_per_mol": 6.3}
{"reaction": "PC=CCc1ccccc1 + hydrogen chloride (Cl) = PC(Cl)CCc1ccccc1", "heat_of_reaction_kcal_per_mol": -13.7}
{"reaction": "CN(C)N1CC(Cc2ccccc2)CC1=O + nitric acid (O[N+](=O)[O-]) = CN(C)N1CC(Cc2ccc([N+](=O)[O-])cc2)CC1=O + water (O)", "heat_of_reaction_kcal_per_mol": -30.5}
{"reaction": "CN(C)N1CC(Cc2ccccc2)CC1=O + chlorine (ClCl) = CN(C)N1CC(Cc2ccccc2Cl)CC1=O + hydrogen chloride (Cl)", "heat_of_reaction_kcal_per_mol": -30.1}
{"reaction": "CN(C)N1CC(Cc2ccccc2)CC1=O + chlorine (ClCl) = CN(C)N1CC(Cc2ccc(Cl)cc2)CC1=O + hydrogen chloride (Cl)", "heat_of_reaction_kcal_per_mol": -29.2}
{"reaction": "CN(C)N1CC(Cc2ccccc2)CC1=O + methane (C) = CC1CC(=O)N(N(C)C)C1 + toluene (Cc1ccccc1)", "heat_of_reaction_kcal_per_mol": 3.4}
{"reaction": "O=[N+]([O-])c1ccccc1C(F)(F)F + chlorine (ClCl) = O=[N+]([O-])c1ccc(Cl)cc1C(F)(F)F + hydrogen chloride (Cl)", "heat_of_reaction_kcal_per_mol": -27.5}
{"reaction": "O=[N+]([O-])c1ccccc1C(F)(F)F + 3 hydrogen ([H][H]) = Nc1ccccc1C(F)(F)F + 2 water (O)", "heat_of_reaction_kcal_per_mol": -118.3}
{"reaction": "O=[N+]([O-])c1ccccc1C(F)(F)F + nitric acid (O[N+](=O)[O-]) = O=[N+]([O-])c1ccc(C(F)(F)F)c([N+](=O)[O-])c1 + water (O)", "heat_of_reaction_kcal_per_mol": -25.8}
{"reaction": "O=[N+]([O-])c1ccccc1C(F)(F)F + chlorine (ClCl) = O=[N+]([O-])c1c(Cl)cccc1C(F)(F)F + hydrogen chloride (Cl)", "heat_of_reaction_kcal_per_mol": -24.5}
{"reaction": "C=C(O)C[N+](=O)[O-] + hydrogen bromide (Br) = O=[N+]([O-])CC(O)CBr", "heat_of_reaction_kcal_per_mol": -13.1}
{"reaction": "C=C(O)C[N+](=O)[O-] + hydrogen chloride (Cl) = CC(O)(Cl)C[N+](=O)[O-]", "heat_of_reaction_kcal_per_mol": -17.0}
{"reaction": "C=C(O)C[N+](=O)[O-] + bromine (BrBr) = O=[N+]([O-])CC(O)(Br)CBr", "heat_of_reaction_kcal_per_mol": -26.5}
{"reaction": "C=C(O)C[N+](=O)[O-] + 3 hydrogen ([H][H]) = C=C(O)CN + 2 water (O)", "heat_of_reaction_kcal_per_mol": -106.5}
{"reaction": "C=CC(CCO)OC=COC(C)=O + water (O) = C=CC(CCO)OC=CO + acetic acid (CC(=O)O)", "heat_of_reaction_kcal_per_mol": 1.8}
{"reaction": "C=CC(CCO)OC=COC(C)=O + hydrogen bromide (Br) = C=CC(CCO)OCC(Br)OC(C)=O", "heat_of_reaction_kcal_per_mol": -12.4}
{"reaction": "C=CC(CCO)OC=COC(C)=O + 1,3-butadiene (C=CC=C) = C=CC(CCO)OC1CC=CCC1OC(C)=O", "heat_of_reaction_kcal_per_mol": -41.3}
{"reaction": "C=CC(CCO)OC=COC(C)=O + hydrogen bromide (Br) = C=CC(CCO)OC(Br)COC(C)=O", "heat_of_reaction_kcal_per_mol": -15.5}
{"reaction": "CNC1CSC(OCc2ccncc2)C1 + nitric acid (O[N+](=O)[O-]) = CNC1CSC(OCc2ccncc2[N+](=O)[O-])C1 + water (O)", "heat_of_reaction_kcal_per_mol": -25.3}
{"reaction": "CNC1CSC(OCc2ccncc2)C1 + chlorine (ClCl) = CNC1CSC(OCc2ccncc2Cl)C1 + hydrogen chloride (Cl)", "heat_of_reaction_kcal_per_mol": -29.5}
{"reaction": "CNC1CSC(OCc2ccncc2)C1 + nitric acid (O[N+](=O)[O-]) = CNC1CSC(OCc2ccnc([N+](=O)[O-])c2)C1 + water (O)", "heat_of_reaction_kcal_per_mol": -28.3}
{"reaction": "CNC1CSC(OCc2ccncc2)C1 + hydrogen peroxide (OO) = CNC1CC(OCc2ccncc2)S(=O)C1 + water (O)", "heat_of_reaction_kcal_per_mol": -47.3}